Computed bond strengths of C#CCNCN(C)C (isolated molecules, 298.15 K, machine-learned potential, ±0.5 kcal/mol)

| bond | radicals formed | bond dissociation enthalpy (kcal/mol) |
| --- | --- | --- |
| C-C | [C]#C + [CH2]NCN(C)C | 117.2 |
| C-N | C#C[CH2] + CN(C)C[NH] | 71.6 |
| C-N | C#CC[NH] + [CH2]N(C)C | 79.0 |
| C-N | C#CCN[CH2] + C[N]C | 76.2 |
| C-N | C#CCNC[N]C + [CH3] | 79.7 |
| C-H | [C]#CCNCN(C)C + [H] | 132.4 |
| C-H | C#C[CH]NCN(C)C + [H] | 81.9 |
| N-H | C#CC[N]CN(C)C + [H] | 97.5 |
| C-H | C#CCN[CH]N(C)C + [H] | 92.6 |
| C-H | C#CCNCN([CH2])C + [H] | 92.3 |